Acidities of O=C(c1nnns1)C1CSCC1[N+](=O)[O-] (calculated, isolated molecules, 298.15 K, from a machine-learned potential, ±3 kJ/mol):

ion formed	atom	deprotonation enthalpy (kJ/mol)
O=C(c1nnns1)[C-]1CSCC1[N+](=O)[O-]	C	1353.2
O=C(c1nnns1)C1CSC[C-]1[N+](=O)[O-]	C	1389.5